Conformers, calculated (isolated molecules, atoms numbered as in the SMILES, hydrogens last, machine-learned potential, ±0.4 kJ/mol):

**O=C(O)Cc1ccc([N+](=O)[O-])o1**

conformer: shape, energy above the lowest (kJ/mol)
1: O1-C2-O3-H13 0°; O1-C2-C4-C5 1°; C2-C4-C5-C6 1°; C7-C8-N9-O10 1°, 0.00
2: O1-C2-O3-H13 0°; O1-C2-C4-C5 11°; C2-C4-C5-C6 -103°; C7-C8-N9-O10 -178°, 1.35
3: O1-C2-O3-H13 1°; O1-C2-C4-C5 -148°; C2-C4-C5-C6 -115°; C7-C8-N9-O10 179°, 3.68
4: O1-C2-O3-H13 2°; O1-C2-C4-C5 -115°; C2-C4-C5-C6 -72°; C7-C8-N9-O10 -178°, 7.03

**O=C(O)c1ccc(-c2ccccc2)o1**

1: O1-C2-O3-H15 0°; O1-C2-C4-C5 180°; C6-C7-C8-C9 179°, 0.00
2: O1-C2-O3-H15 0°; O1-C2-C4-C5 0°; C6-C7-C8-C9 0°, 0.30
3: O1-C2-O3-H15 180°; O1-C2-C4-C5 0°; C6-C7-C8-C9 180°, 9.72
4: O1-C2-O3-H15 -179°; O1-C2-C4-C5 -178°; C6-C7-C8-C9 180°, 23.08

**O=C(O)c1ccc(CCO)o1**

1: O1-C2-O3-H12 0°; O1-C2-C4-C5 178°; C6-C7-C8-C9 -123°; C7-C8-C9-O10 -73°; C8-C9-O10-H19 57°, 0.00
2: O1-C2-O3-H12 0°; O1-C2-C4-C5 -2°; C6-C7-C8-C9 -125°; C7-C8-C9-O10 -73°; C8-C9-O10-H19 57°, 0.44
3: O1-C2-O3-H12 0°; O1-C2-C4-C5 -179°; C6-C7-C8-C9 117°; C7-C8-C9-O10 -66°; C8-C9-O10-H19 171°, 3.85
4: O1-C2-O3-H12 0°; O1-C2-C4-C5 180°; C6-C7-C8-C9 -114°; C7-C8-C9-O10 179°; C8-C9-O10-H19 176°, 4.28
5: O1-C2-O3-H12 0°; O1-C2-C4-C5 0°; C6-C7-C8-C9 112°; C7-C8-C9-O10 -179°; C8-C9-O10-H19 -177°, 4.69

**O=C(O)c1ccc(CCl)o1**

1: O1-C2-O3-H11 0°; O1-C2-C4-C5 1°; C6-C7-C8-Cl9 -102°, 0.00
2: O1-C2-O3-H11 0°; O1-C2-C4-C5 -179°; C6-C7-C8-Cl9 -100°, 0.35
3: O1-C2-O3-H11 179°; O1-C2-C4-C5 -2°; C6-C7-C8-Cl9 -107°, 7.97
4: O1-C2-O3-H11 175°; O1-C2-C4-C5 169°; C6-C7-C8-Cl9 102°, 24.31

**O=C(O)c1ccc([SiH3])o1**

1: O1-C2-O3-H10 0°; O1-C2-C4-C5 0°, 0.00
2: O1-C2-O3-H10 0°; O1-C2-C4-C5 180°, 0.25
3: O1-C2-O3-H10 180°; O1-C2-C4-C5 0°, 7.38
4: O1-C2-O3-H10 180°; O1-C2-C4-C5 1°, 11.35
5: O1-C2-O3-H10 180°; O1-C2-C4-C5 179°, 23.62

**O=C(OO)c1ccco1**

1: O1-C2-O3-O4 0°; C2-O3-O4-H10 0°; O1-C2-C5-C6 0°; hydrogen bond O4-H···O1 1.83 Å, 0.00
2: O1-C2-O3-O4 0°; C2-O3-O4-H10 0°; O1-C2-C5-C6 -178°; hydrogen bond O4-H···O1 1.84 Å, 0.82